A distorted molecule: calculated positions (Å) and forces (kJ/mol/Å, ±0.9); atoms in the order of the SMILES, hydrogens last

Nc1ccc(C2=CC2)cc1

Energy above the relaxed shape: 581.1 kJ/mol

atom x y z Fx Fy Fz
N1 2.813 -1.476 -1.649 -2.2 1.6 -0.5
C2 1.732 -0.918 -0.970 -0.3 2.1 -1.0
C3 1.244 0.343 -1.321 2.9 -5.5 -0.2
C4 0.130 0.866 -0.682 -1.5 -0.8 2.6
C5 -0.525 0.151 0.321 20.8 4.2 -19.9
C6 -1.679 0.709 0.975 2800.5 -307.2 -2211.3
C7 -2.490 0.812 1.606 -2971.3 -838.4 3058.9
C8 -2.578 1.913 1.009 -40.4 938.6 -541.1
C9 -0.032 -1.112 0.669 -12.5 10.8 3.9
C10 1.078 -1.640 0.034 5.6 -3.0 -1.7
H11 3.320 -2.171 -1.130 1.5 -1.8 1.2
H12 3.432 -0.806 -2.075 -0.1 0.2 0.2
H13 1.738 0.908 -2.100 -0.6 0.0 0.5
H14 -0.243 1.843 -0.957 0.5 -2.7 1.0
H15 -3.184 0.141 2.613 192.2 179.7 -275.4
H16 -3.295 2.062 0.205 2.4 10.9 -8.6
H17 -2.218 2.832 1.463 2.9 11.2 -8.3
H18 -0.528 -1.678 1.446 1.0 -2.0 0.2
H19 1.446 -2.620 0.310 -1.6 2.3 -0.6

Bond to hydrogen, length, relaxed length, force on H away from its neighbour:
N1–H11 1.005 1.005 2.6
N1–H12 1.007 1.007 0.0
C3–H13 1.082 1.082 -0.6
C4–H14 1.081 1.081 -2.9
C7–H15 1.395 1.073 -380.9
C8–H16 1.088 1.088 6.3
C8–H17 1.086 1.086 7.0
C9–H18 1.082 1.082 0.7
C10–H19 1.083 1.083 -2.8